**Electron affinities of radicals (computed, gas phase, 298.15 K, ±0.5 kcal/mol)**

radical: anion; electron affinity (kcal/mol)
CC(C)(C)c1ccc(C[NH])o1: CC(C)(C)c1ccc(C[NH-])o1; 22.7
O=CCOC(=O)[C](O)C1CC1: O=CCOC(=O)[C-](O)C1CC1; 34.9
[CH2]C(=O)Nc1cccc2c(Oc3nccs3)cccc12: [CH2-]C(=O)Nc1cccc2c(Oc3nccs3)cccc12; 50.8
O=C[CH]OC(=O)C(O)C1CC1: O=C[CH-]OC(=O)C(O)C1CC1; 52.4
[O]C(C(=O)OCC=O)C1CC1: O=CCOC(=O)C([O-])C1CC1; 63.3
CC(=O)[N]c1cccc2c(Oc3nccs3)cccc12: CC(=O)[N-]c1cccc2c(Oc3nccs3)cccc12; 66.9